# Enthalpies of homolysis of CPCCO (computed, isolated molecules, 298.15 K, ±0.4 kcal/mol)

bond: radicals formed | enthalpy of homolysis (kcal/mol)
O-H: CPCC[O] + [H] | 104.9
C-H: [CH2]PCCO + [H] | 97.3
C-H: CP[CH]CO + [H] | 95.9
C-H: CPC[CH]O + [H] | 93.8
C-O: [CH2]CPC + [OH] | 92.4
C-C: [CH2]PC + [CH2]O | 81.7
P-H: C[P]CCO + [H] | 80.4
C-P: [CH3] + OCC[PH] | 73.3
C-P: C[PH] + [CH2]CO | 72.0